**Calculated conformers (gas phase, atoms numbered as in the SMILES, hydrogens last, ±0.4 kJ/mol)**

**CC[C@@H](CCc1cncnc1)C(C)(C)CC(C)(C)c1ccn[nH]1**

conformer,shape,ΔE (kJ/mol)
1,C1-C2-C3-C4 67°; C2-C3-C4-C5 -123°; C3-C4-C5-C6 179°; C4-C5-C6-C7 78°; C2-C3-C12-C13 -57°,0.00
2,C1-C2-C3-C4 171°; C2-C3-C4-C5 -60°; C3-C4-C5-C6 -55°; C4-C5-C6-C7 116°; C2-C3-C12-C13 -37°,9.76
3,C1-C2-C3-C4 89°; C2-C3-C4-C5 -53°; C3-C4-C5-C6 -176°; C4-C5-C6-C7 91°; C2-C3-C12-C13 -54°,10.93
4,C1-C2-C3-C4 103°; C2-C3-C4-C5 -60°; C3-C4-C5-C6 -176°; C4-C5-C6-C7 177°; C2-C3-C12-C13 178°,11.87
5,C1-C2-C3-C4 -59°; C2-C3-C4-C5 -161°; C3-C4-C5-C6 55°; C4-C5-C6-C7 37°; C2-C3-C12-C13 25°,15.70

**CC[C@@H](CCc1nnn(C(=O)n2ccnc2)n1)n1cnnn1**

conformer,shape,ΔE (kJ/mol)
1,C1-C2-C3-C4 178°; C2-C3-C4-C5 -176°; C3-C4-C5-C6 -74°; C4-C5-C6-N7 -71°; N8-N9-C10-O11 -146°,0.00
2,C1-C2-C3-C4 178°; C2-C3-C4-C5 -177°; C3-C4-C5-C6 -75°; C4-C5-C6-N7 -49°; N8-N9-C10-O11 -140°,4.33
3,C1-C2-C3-C4 -57°; C2-C3-C4-C5 -166°; C3-C4-C5-C6 -70°; C4-C5-C6-N7 -80°; N8-N9-C10-O11 -147°,5.13
4,C1-C2-C3-C4 73°; C2-C3-C4-C5 -160°; C3-C4-C5-C6 -55°; C4-C5-C6-N7 105°; N8-N9-C10-O11 21°,10.76
5,C1-C2-C3-C4 172°; C2-C3-C4-C5 64°; C3-C4-C5-C6 79°; C4-C5-C6-N7 -166°; N8-N9-C10-O11 8°,11.74

**CC[C@@](CF)(CCCO)[C@@H]1CS[C@](O)(C(N)=O)C1**

conformer,shape,ΔE (kJ/mol)
1,C1-C2-C3-C4 178°; C2-C3-C4-F5 172°; C2-C3-C6-C7 -65°; C3-C6-C7-C8 172°; C6-C7-C8-O9 -65°; hydrogen bond O14-H···O17 1.93 Å,0.00
2,C1-C2-C3-C4 62°; C2-C3-C4-F5 45°; C2-C3-C6-C7 -57°; C3-C6-C7-C8 180°; C6-C7-C8-O9 -63°,0.81
3,C1-C2-C3-C4 64°; C2-C3-C4-F5 164°; C2-C3-C6-C7 -64°; C3-C6-C7-C8 -180°; C6-C7-C8-O9 -178°,2.64
4,C1-C2-C3-C4 -55°; C2-C3-C4-F5 -173°; C2-C3-C6-C7 65°; C3-C6-C7-C8 -172°; C6-C7-C8-O9 -63°,5.31
5,C1-C2-C3-C4 56°; C2-C3-C4-F5 58°; C2-C3-C6-C7 67°; C3-C6-C7-C8 -173°; C6-C7-C8-O9 67°; hydrogen bond O14-H···O17 1.92 Å,6.29

**CC[C@@](CF)(CCCO)[C@H]1CS[C@@](O)(C(N)=O)C1**

conformer,shape,ΔE (kJ/mol)
1,C1-C2-C3-C4 -175°; C2-C3-C4-F5 -59°; C2-C3-C6-C7 89°; C3-C6-C7-C8 -176°; C6-C7-C8-O9 -62°; hydrogen bond O14-H···O17 1.92 Å,0.00
2,C1-C2-C3-C4 -65°; C2-C3-C4-F5 77°; C2-C3-C6-C7 178°; C3-C6-C7-C8 178°; C6-C7-C8-O9 -178°; hydrogen bond O14-H···O17 1.93 Å,2.25
3,C1-C2-C3-C4 -180°; C2-C3-C4-F5 64°; C2-C3-C6-C7 -170°; C3-C6-C7-C8 -167°; C6-C7-C8-O9 66°,5.57
4,C1-C2-C3-C4 -77°; C2-C3-C4-F5 64°; C2-C3-C6-C7 59°; C3-C6-C7-C8 92°; C6-C7-C8-O9 52°; hydrogen bond O14-H···O17 1.93 Å,7.25
5,C1-C2-C3-C4 175°; C2-C3-C4-F5 62°; C2-C3-C6-C7 -170°; C3-C6-C7-C8 -176°; C6-C7-C8-O9 68°; hydrogen bond O14-H···O17 1.92 Å,7.51

**CC[C@@](CF)(CCCO)[C@H]1CS[C@](O)(C(N)=O)C1**

conformer,shape,ΔE (kJ/mol)
1,C1-C2-C3-C4 -65°; C2-C3-C4-F5 -52°; C2-C3-C6-C7 62°; C3-C6-C7-C8 -178°; C6-C7-C8-O9 64°,0.00
2,C1-C2-C3-C4 -180°; C2-C3-C4-F5 63°; C2-C3-C6-C7 -170°; C3-C6-C7-C8 -164°; C6-C7-C8-O9 66°,2.89
3,C1-C2-C3-C4 69°; C2-C3-C4-F5 -76°; C2-C3-C6-C7 -56°; C3-C6-C7-C8 -173°; C6-C7-C8-O9 65°; hydrogen bond O14-H···O17 1.92 Å,4.40
4,C1-C2-C3-C4 -178°; C2-C3-C4-F5 -59°; C2-C3-C6-C7 -46°; C3-C6-C7-C8 -175°; C6-C7-C8-O9 64°; hydrogen bond O14-H···O17 1.94 Å,4.60
5,C1-C2-C3-C4 -48°; C2-C3-C4-F5 -167°; C2-C3-C6-C7 -156°; C3-C6-C7-C8 -172°; C6-C7-C8-O9 64°; hydrogen bond O14-H···O17 1.93 Å,16.50

**CC[C@@H](CN(C)C)N(Cc1ccccc1)C(=O)c1cnccn1**

conformer,shape,ΔE (kJ/mol)
1,C1-C2-C3-C4 174°; C2-C3-C4-N5 -67°; C3-C4-N5-C6 159°; C2-C3-N8-C9 122°; C3-N8-C9-C10 89°,0.00
2,C1-C2-C3-C4 169°; C2-C3-C4-N5 56°; C3-C4-N5-C6 127°; C2-C3-N8-C9 -55°; C3-N8-C9-C10 99°,2.67
3,C1-C2-C3-C4 -31°; C2-C3-C4-N5 -57°; C3-C4-N5-C6 167°; C2-C3-N8-C9 -47°; C3-N8-C9-C10 -126°,7.05
4,C1-C2-C3-C4 -73°; C2-C3-C4-N5 175°; C3-C4-N5-C6 73°; C2-C3-N8-C9 95°; C3-N8-C9-C10 -65°,7.20
5,C1-C2-C3-C4 171°; C2-C3-C4-N5 81°; C3-C4-N5-C6 165°; C2-C3-N8-C9 145°; C3-N8-C9-C10 123°,7.62